**Enthalpies of isomers (computed, gas phase, 298.15 K)**

**C14H15N7OS (±1.4 kJ/mol)**

isomer: ΔH relative to the lowest isomer listed (kJ/mol)
O/N=C/[C@H]1Cc2cnc(N[C@H]3CCSc4nnncc43)nc2C1: 0.0
O/N=C\[C@H]1Cc2cnc(N[C@H]3CCSc4nnncc43)nc2C1: 0.6
O/N=C/[C@H]1Cc2cnc(N[C@@H]3CCSc4nnncc43)nc2C1: 1.9
O/N=C\[C@H]1Cc2cnc(N[C@@H]3CCSc4nnncc43)nc2C1: 2.6

**C7H9F3O (±0.9 kJ/mol)**

C=C[C@H]1C[C@H](C(F)(F)F)CO1: 0.0
C=C[C@H]1C[C@@H](C(F)(F)F)CO1: 0.7

**C10H19NO4S (±1.1 kJ/mol)**

CC(C)[C@H]1C[C@@H](S(C)(=O)=O)CC[C@@H]1[N+](=O)[O-]: 0.0
CC(C)[C@H]1C[C@@H](S(C)(=O)=O)CC[C@H]1[N+](=O)[O-]: 4.6
CC(C)[C@H]1C[C@H](S(C)(=O)=O)CC[C@H]1[N+](=O)[O-]: 6.6
CC(C)[C@H]1C[C@H](S(C)(=O)=O)CC[C@@H]1[N+](=O)[O-]: 11.5

**C14H15N3O3S (±4 kJ/mol)**

CC(=O)Nc1ccncc1CS(=O)(=O)Nc1ccccc1: 0.0
O=S(=O)(N[C@H]1Cc2nc(O)ccc2CN1)c1ccccc1: 33.0
O=C[C@H]1CCNC[C@@H]1S(=O)(=O)c1ccc2nccnc2c1: 124.4
O=S(=O)(c1nccc2nccnc12)[C@H]1CC[C@@H]2OCC[C@H]12: 151.0
CSCc1ccc(CO)cc1C(=O)[C@H](C=O)c1cn[nH]n1: 189.9
NS(=O)(=O)[C@H](Cc1ccon1)Cn1cc2ccccc2c1: 204.7

**C4H6FNO2 (±1.5 kJ/mol)**

NC(=O)CC(=O)CF: 0.0
N/C=C\C(=O)OCF: 18.1
O=C(O)C/N=C/CF: 61.2
O=C1N[C@H](CO)[C@@H]1F: 100.1
O=C[C@H](CCF)N=O: 299.2
O=[N+]([O-])C/C=C/CF: 356.4

**C9H9NO3 (±2 kJ/mol)**

CC(=O)Oc1cccnc1C(C)=O: 0.0
C#CCCC(=O)OC(=O)CCC#N: 160.0

**C8H14N2O (±0.9 kJ/mol)**

C=C[C@H]1[C@H](C(C)=O)CN[C@H]1N: 0.0
C=C[C@H]1[C@H](N)NC[C@@H]1C(C)=O: 1.6
C=C[C@H]1[C@@H](N)NC[C@H]1C(C)=O: 4.4
C=C[C@@H]1[C@H](C(C)=O)CN[C@H]1N: 4.8

**C9H12Si (±1.9 kJ/mol)**

Cc1ccc(/C=C/[SiH3])cc1: 0.0
C=Cc1cccc(C[SiH3])c1: 5.8
C=C(C)c1ccc([SiH3])cc1: 8.2
[SiH3]c1cccc(C2CC2)c1: 47.9
CC#C/C=C/C=C/C=C/[SiH3]: 241.8